Calculated electron affinities of radicals (gas phase, 298.15 K, machine-learned potential, ±0.02 eV)

radical,anion,electron affinity (eV)
CO[CH]C(=O)CC(C)=O,CO[CH-]C(=O)CC(C)=O,1.877
C=CCCC(CO)c1ccc([NH])cc1,C=CCCC(CO)c1ccc([NH-])cc1,1.905
O=C([CH]Cc1ccccc1)NCF,O=C([CH-]Cc1ccccc1)NCF,1.909
C=CCCC(C[O])c1ccc(N)cc1,C=CCCC(C[O-])c1ccc(N)cc1,2.125
C=CC1CCCC1[S],C=CC1CCCC1[S-],2.222
[CH2]S(=O)CC(=O)OC(C)COC(C)=O,[CH2-]S(=O)CC(=O)OC(C)COC(C)=O,2.249
[CH2]C(=O)OCC(C)OC(=O)CS(C)=O,[CH2-]C(=O)OCC(C)OC(=O)CS(C)=O,2.254
[CH2]C(=O)CC(=O)COC,[CH2-]C(=O)CC(=O)COC,2.274
CC([O])C(F)(F)F,CC([O-])C(F)(F)F,2.611
CC(=O)OCC(C)OC(=O)[CH]S(C)=O,CC(=O)OCC(C)OC(=O)[CH-]S(C)=O,2.698
COCC(=O)[CH]C(C)=O,COCC(=O)[CH-]C(C)=O,2.906
[C]#CCC1C=CC(OC)C=C1,[C-]#CCC1C=CC(OC)C=C1,3.124
[NH]C(=O)c1ccc(Cl)cn1,[NH-]C(=O)c1ccc(Cl)cn1,3.139
O=C(CCc1ccccc1)[N]CF,O=C(CCc1ccccc1)[N-]CF,3.197